Computed deprotonation enthalpies (isolated molecules, 298.15 K, machine-learned potential, ±2 kJ/mol):

CN(C)C1CC(Cl)CCC1=O

| ion formed | atom | deprotonation enthalpy (kJ/mol) |
| --- | --- | --- |
| CN(C)[C-]1CC(Cl)CCC1=O | C | 1492 |
| CN(C)C1CC(Cl)C[CH-]C1=O | C | 1496 |

CN(C)C1CC(S)CCC1=O

| ion formed | atom | deprotonation enthalpy (kJ/mol) |
| --- | --- | --- |
| CN(C)C1CC([S-])CCC1=O | S | 1439 |
| CN(C)[C-]1CC(S)CCC1=O | C | 1502 |
| CN(C)C1CC(S)C[CH-]C1=O | C | 1506 |

CN(C)C1CC([N+](=O)[O-])CCC1=O

| ion formed | atom | deprotonation enthalpy (kJ/mol) |
| --- | --- | --- |
| CN(C)C1C[C-]([N+](=O)[O-])CCC1=O | C | 1463 |
| CN(C)[C-]1CC([N+](=O)[O-])CCC1=O | C | 1473 |
| CN(C)C1CC([N+](=O)[O-])C[CH-]C1=O | C | 1481 |

CN(C)C1CC(c2ccccc2)CCC1=O

| ion formed | atom | deprotonation enthalpy (kJ/mol) |
| --- | --- | --- |
| CN(C)[C-]1CC(c2ccccc2)CCC1=O | C | 1511 |
| CN(C)C1CC(c2ccccc2)C[CH-]C1=O | C | 1517 |

CN(C)C1CCC(=O)C(C#N)C1

| ion formed | atom | deprotonation enthalpy (kJ/mol) |
| --- | --- | --- |
| CN(C)C1CCC(=O)[C-](C#N)C1 | C | 1423 |
| CN(C)C1C[CH-]C(=O)C(C#N)C1 | C | 1481 |

CN(C)C1CCC(=O)C(C(=O)O)C1

| ion formed | atom | deprotonation enthalpy (kJ/mol) |
| --- | --- | --- |
| CN(C)C1CCC(=O)[C-](C(=O)O)C1 | C | 1382 |
| CN(C)C1CCC(=O)C(C(=O)[O-])C1 | O | 1404 |

CN(C)C1CCC(=O)C(C(C)(C)C)C1

| ion formed | atom | deprotonation enthalpy (kJ/mol) |
| --- | --- | --- |
| CN(C)C1CCC(=O)[C-](C(C)(C)C)C1 | C | 1518 |
| CN(C)C1C[CH-]C(=O)C(C(C)(C)C)C1 | C | 1533 |

CN(C)C1CCC(=O)C(C(F)(F)F)C1

| ion formed | atom | deprotonation enthalpy (kJ/mol) |
| --- | --- | --- |
| CN(C)C1CCC(=O)[C-](C(F)(F)F)C1 | C | 1463 |
| CN(C)C1C[CH-]C(=O)C(C(F)(F)F)C1 | C | 1496 |